Reaction enthalpies from bond strengths (calculated, gas phase, 298.15 K, bond dissociation enthalpies in kJ/mol, ±2 kJ/mol)

CS(=O)(=O)CCCCBr + hydrogen sulfide (S) -> SCBr + CCCS(C)(=O)=O
Broken: C-C in CS(=O)(=O)CCCCBr 381.1, S-H in hydrogen sulfide (S) 380.5
Formed: C-S in SCBr 302.5, C-H in CCCS(C)(=O)=O 426.1
ΔH = 761.6 - 728.6 = 33.0 kJ/mol